Calculated conformers (isolated molecules, atoms numbered as in the SMILES, hydrogens last, from a machine-learned potential, ±0.1 kcal/mol):

**C=C(C)[C@@]1(Sc2nnco2)SCCCC[C@@H]1C#N**

conformer  shape                                                 energy above the lowest (kcal/mol)
1          C1-C2-C4-S5 -166°; C2-C4-S5-C6 82°; C4-S5-C6-N7 117°  0.00
2          C1-C2-C4-S5 135°; C2-C4-S5-C6 -55°; C4-S5-C6-N7 65°   0.17
3          C1-C2-C4-S5 -118°; C2-C4-S5-C6 73°; C4-S5-C6-N7 116°  1.27
4          C1-C2-C4-S5 109°; C2-C4-S5-C6 -70°; C4-S5-C6-N7 -10°  1.95
5          C1-C2-C4-S5 146°; C2-C4-S5-C6 -67°; C4-S5-C6-N7 81°   2.36

**C=C(C)[C@@]1(Sc2nnco2)SCCCC[C@H]1C#N**

conformer  shape                                                 energy above the lowest (kcal/mol)
1          C1-C2-C4-S5 102°; C2-C4-S5-C6 -56°; C4-S5-C6-N7 -69°  0.00
2          C1-C2-C4-S5 -114°; C2-C4-S5-C6 79°; C4-S5-C6-N7 113°  0.11
3          C1-C2-C4-S5 122°; C2-C4-S5-C6 -53°; C4-S5-C6-N7 68°   2.16
4          C1-C2-C4-S5 94°; C2-C4-S5-C6 170°; C4-S5-C6-N7 27°    2.29
5          C1-C2-C4-S5 117°; C2-C4-S5-C6 -60°; C4-S5-C6-N7 -44°  2.56

**C=C(C)[C@@H]1CCc2cc(OC[C@@]34CCNC[C@H]3OCO4)ncc21**

conformer  shape                                                                                                                                                energy above the lowest (kcal/mol)
1          C1-C2-C4-C5 -124°; C8-C9-O10-C11 -172°; C9-O10-C11-C12 104°; O10-C11-C12-C13 170°; C11 on C12 axial; O20 on C12 equatorial; O18 on C17 equatorial    0.00
2          C1-C2-C4-C5 103°; C8-C9-O10-C11 -178°; C9-O10-C11-C12 -107°; O10-C11-C12-C13 72°; C11 on C12 axial; O20 on C12 equatorial; O18 on C17 equatorial     0.09
3          C1-C2-C4-C5 103°; C8-C9-O10-C11 -170°; C9-O10-C11-C12 104°; O10-C11-C12-C13 169°; C11 on C12 axial; O20 on C12 equatorial; O18 on C17 equatorial     0.33
4          C1-C2-C4-C5 5°; C8-C9-O10-C11 -172°; C9-O10-C11-C12 98°; O10-C11-C12-C13 64°; C11 on C12 axial; O20 on C12 equatorial; O18 on C17 equatorial         0.51
5          C1-C2-C4-C5 -121°; C8-C9-O10-C11 -178°; C9-O10-C11-C12 -179°; O10-C11-C12-C13 -173°; C11 on C12 axial; O20 on C12 equatorial; O18 on C17 equatorial  0.58